## Computed isomers (isolated molecules, 298.15 K, ±1 kJ/mol)

### C12H15NO2

| isomer | enthalpy above the lowest of these (kJ/mol) |
| --- | --- |
| C=C[C@H](N)OC/C=C/Oc1ccccc1 | 6 |
| C=C[C@H](N)OC/C=C\Oc1ccccc1 | 0 |

### C10H12O3

| isomer | enthalpy above the lowest of these (kJ/mol) |
| --- | --- |
| C#CCC(=C)CO/C=C\C(=O)OC | 14 |
| C#CCC(=C)CO/C=C/C(=O)OC | 0 |